Calculated isomers (gas phase, 298.15 K)

C11H14N2O (±3 kJ/mol)

isomer: ΔH relative to the lowest isomer listed (kJ/mol)
NCC/C=C\c1cccc(C(N)=O)c1: 1
CC(=O)NC/C=C\c1cccc(N)c1: 0

C16H20BrFN2O3S (±1.4 kJ/mol)

O=C(c1ccccc1)[C@@H]1CC[C@H](S(=O)(=O)N[C@H]2N[C@H](F)[C@@H]2Br)CC1: 18
O=C(c1ccccc1)[C@@H]1CC[C@H](S(=O)(=O)N[C@H]2N[C@H](F)[C@H]2Br)CC1: 6
O=C(c1ccccc1)[C@@H]1CC[C@H](S(=O)(=O)N[C@H]2N[C@@H](F)[C@H]2Br)CC1: 20
O=C(c1ccccc1)[C@@H]1CC[C@H](S(=O)(=O)N[C@H]2N[C@@H](F)[C@@H]2Br)CC1: 0

C5H9NO2S (±0.8 kJ/mol)

COC[C@H](C#N)[S@@](C)=O: 0
COC[C@H](C#N)[S@](C)=O: 1

C11H20N2O2S3Si (±1.2 kJ/mol)

C[Si](C)(C)[C@H]1CSC[C@]23[C@@H](NS[C@@H]2[N+](=O)[O-])SC[C@@H]13: 55
C[Si](C)(C)[C@H]1CSC[C@]23[C@H]1CS[C@H]2NS[C@H]3[N+](=O)[O-]: 0
C[Si](C)(C)[C@H]1CSC[C@]23[C@@H](NS[C@H]2[N+](=O)[O-])SC[C@H]13: 109
C[Si](C)(C)[C@H]1CSC[C@@]23[C@H]([N+](=O)[O-])SN[C@@H]2SC[C@H]13: 14

C10H10ClN (±0.9 kJ/mol)

Cl/N=C\C=C\Cc1ccccc1: 3
Cl/N=C/C=C/Cc1ccccc1: 0
Cl/N=C/C=C\Cc1ccccc1: 8
Cl/N=C\C=C/Cc1ccccc1: 12

C13H14N2 (±3 kJ/mol)

NCc1cccc(Cc2ccccc2)n1: 40
CC(C)[C@H](C#N)Cc1ccc(C#N)cc1: 57
CN(C)c1cnccc1-c1ccccc1: 92
NCc1ccc2ccc(C3CC3)nc2c1: 92
c1ccc(Cc2nc(C3CC3)c[nH]2)cc1: 99
Nc1ccc(Cc2ccccc2)cc1N: 4
C=C[C@H]1CCCN1C#Cc1ccncc1: 305
CN(C)c1ncccc1-c1ccccc1: 69
C=CCc1cc(Cc2ccccc2)n[nH]1: 132
CC(C)(C)c1c[nH]c2cc(C#N)ccc12: 13
CCc1cnc(Cc2ccccc2)nc1: 35
CC(C)(C)c1cc2cccc(C#N)c2[nH]1: 0